Bonds broken and formed, calculated (gas phase, 298.15 K, bond dissociation enthalpies in kJ/mol, ±2 kJ/mol)

O=C(CCO)NCCl + bromine (BrBr) → OCBr + O=C(CBr)NCCl: ΔH -10.5 kJ/mol
  broken: C-C in O=C(CCO)NCCl 365.6, Br-Br in bromine (BrBr) 192.5
  formed: C-Br in OCBr 287.5, C-Br in O=C(CBr)NCCl 281.1

CC(C)(Cl)CC#N + hydrogen peroxide (OO) → N#CO + CC(C)(Cl)CO: ΔH -179.9 kJ/mol
  broken: C-C in CC(C)(Cl)CC#N 502.0, O-O in hydrogen peroxide (OO) 209.5
  formed: C-O in N#CO 491.9, C-O in CC(C)(Cl)CO 399.5

C=CCC(N)CC#N + hydrogen sulfide (S) → C=CCC(N)CS + hydrogen cyanide (C#N): ΔH 45.2 kJ/mol
  broken: C-C in C=CCC(N)CC#N 516.2, S-H in hydrogen sulfide (S) 380.5
  formed: C-S in C=CCC(N)CS 323.2, C-H in hydrogen cyanide (C#N) 528.3